**Proton affinities of NC(=O)COC=CO, calculated (isolated molecules, 298.15 K, machine-learned potential, ±1.9 kJ/mol)**

| ion formed | atom | proton affinity (kJ/mol) |
| --- | --- | --- |
| NC(=[OH+])COC=CO | O | 893 |